Reaction thermochemistry (computed, gas phase, 298.15 K, ±1.8 to 4 kJ/mol)

reaction: type; ΔH (kJ/mol); Gibbs energy of reaction (kJ/mol)
COC(=O)c1cc(CO)cc(S)n1 + chlorine (ClCl) -> COC(=O)c1cc(C(O)Cl)cc(S)n1 + hydrogen chloride (Cl): chlorination of a saturated carbon; -133; -129
COC(=O)c1cc(CO)cc(S)n1 + nitric acid (O[N+](=O)[O-]) -> COC(=O)c1cc(CO)c([N+](=O)[O-])c(S)n1 + water (O): nitration of the aromatic ring with nitric acid; -102; -91
COC(=O)c1cc(CO)cc(S)n1 + water (O) -> methanol (CO) + O=C(O)c1cc(CO)cc(S)n1: hydrolysis of the C(=O)-O bond; 9; 4
COC(=O)c1cc(CO)cc(S)n1 + chlorine (ClCl) -> COC(=O)c1cc(CO)c(Cl)c(S)n1 + hydrogen chloride (Cl): chlorination of the aromatic ring; -119; -116
O=S1(=O)CCC=C1O + water (O) -> O=S1(=O)CCC(O)C1O: addition of water to the C=C bond; -51; 0
O=S1(=O)CCC=C1O + bromine (BrBr) -> O=S1(=O)CCC(Br)C1(O)Br: addition of bromine to the C=C bond; -103; -53
O=S1(=O)CCC=C1O + hydrogen chloride (Cl) -> O=S1(=O)CCC(Cl)C1O: addition of hydrogen chloride to the C=C bond; -59; -12
O=S1(=O)CCC=C1O + chlorine (ClCl) -> O=S1(=O)CC(Cl)C=C1O + hydrogen chloride (Cl): chlorination of a saturated carbon; -115; -113
COC(C#N)(CC#N)OC + chlorine (ClCl) -> COC(C#N)(OC)C(Cl)C#N + hydrogen chloride (Cl): chlorination of a saturated carbon; -86; -83
COC(C#N)(CC#N)OC + water (O) -> COC(C#N)(CC(N)=O)OC: addition of water to the C≡N bond; -87; -38
COC(C#N)(CC#N)OC + methane (C) -> CCC#N + COC(C#N)OC: exchange of groups with methane; 13; 2
COC(C#N)(CC#N)OC + chlorine (ClCl) -> COC(C#N)(CC#N)OCCl + hydrogen chloride (Cl): chlorination of a saturated carbon; -122; -118
NCCN=CCBr + hydrogen chloride (Cl) -> NCCN=CCCl + hydrogen bromide (Br): exchange of bromine for chlorine; 12; 11
NCCN=CCBr + hydrogen ([H][H]) -> NCCNCCBr: hydrogenation of the C=N bond; -86; -51
NCCN=CCBr + methane (C) -> CCN=CCBr + methylamine (CN): exchange of groups with methane; 24; 14
NCCN=CCBr + chlorine (ClCl) -> NCC(Cl)N=CCBr + hydrogen chloride (Cl): chlorination of a saturated carbon; -127; -124
COC(=O)C1COC(S(C)(=O)=O)C1 + methane (C) -> CC1COC(S(C)(=O)=O)C1 + methyl formate (COC=O): exchange of groups with methane; 35; 26
COC(=O)C1COC(S(C)(=O)=O)C1 + chlorine (ClCl) -> COC(=O)C1(Cl)COC(S(C)(=O)=O)C1 + hydrogen chloride (Cl): chlorination of a saturated carbon; -108; -105
COC(=O)C1COC(S(C)(=O)=O)C1 + chlorine (ClCl) -> COC(=O)C1COC(Cl)(S(C)(=O)=O)C1 + hydrogen chloride (Cl): chlorination of a saturated carbon; -119; -117
COC(=O)C1COC(S(C)(=O)=O)C1 + water (O) -> methanol (CO) + CS(=O)(=O)C1CC(C(=O)O)CO1: hydrolysis of the C(=O)-O bond; 22; 16
CC(=O)c1ccc([N+](=O)[O-])s1 + methanol (CO) -> COC(C)(O)c1ccc([N+](=O)[O-])s1: addition of methanol to the carbonyl group; -30; 26
CC(=O)c1ccc([N+](=O)[O-])s1 + methane (C) -> acetaldehyde (CC=O) + Cc1ccc([N+](=O)[O-])s1: exchange of groups with methane; 38; 28
CC(=O)c1ccc([N+](=O)[O-])s1 + hydroxylamine (NO) -> CC(=NO)c1ccc([N+](=O)[O-])s1 + water (O): oxime formation; -48; -43
CC(=O)c1ccc([N+](=O)[O-])s1 + chlorine (ClCl) -> O=C(CCl)c1ccc([N+](=O)[O-])s1 + hydrogen chloride (Cl): chlorination of a saturated carbon; -98; -94
NC(C(=O)NCC(F)(F)F)[N+](=O)[O-] + chlorine (ClCl) -> NC(Cl)(C(=O)NCC(F)(F)F)[N+](=O)[O-] + hydrogen chloride (Cl): chlorination of a saturated carbon; -106; -102
NC(C(=O)NCC(F)(F)F)[N+](=O)[O-] + methane (C) -> CCNC(=O)C(N)[N+](=O)[O-] + fluoroform (FC(F)F): exchange of groups with methane; 25; 17
NC(C(=O)NCC(F)(F)F)[N+](=O)[O-] + water (O) -> NC(C(=O)O)[N+](=O)[O-] + NCC(F)(F)F: hydrolysis of the C(=O)-N bond; 29; 21
NC(C(=O)NCC(F)(F)F)[N+](=O)[O-] + 3 hydrogen ([H][H]) -> NC(N)C(=O)NCC(F)(F)F + 2 water (O): reduction of the nitro group with hydrogen; -454; -440
CC#CCC#N + hydrogen ([H][H]) -> CC=CCC#N: hydrogenation of the C#C bond to C=C; -176; -135
CC#CCC#N + methane (C) -> cyanomethylacetylene (C#CCC#N) + ethane (CC): exchange of groups with methane; 33; 34
CC#CCC#N + chlorine (ClCl) -> CC#CC(Cl)C#N + hydrogen chloride (Cl): chlorination of a saturated carbon; -87; -86
CC#CCC#N + water (O) -> CC#CCC(N)=O: addition of water to the C≡N bond; -90; -43